## Heats of reaction (calculated, isolated molecules, 298.15 K, machine-learned potential, ±0.02 eV)

reaction: type, heat of reaction (eV)
- COC=CC1CCC1 + O -> COCC(O)C1CCC1: addition of water to the C=C bond, -0.367
- COC=CC1CCC1 + ClCl -> COC=CC1CC(Cl)C1 + Cl: chlorination of a saturated carbon, -1.341
- COC=CC1CCC1 + [H][H] -> CCC(C)C=COC: opening of the four-membered ring with hydrogen, -1.520
- COC=CC1CCC1 + [H][H] -> COCCC1CCC1: hydrogenation of the C=C bond, -1.092
- COC=CCC(C)=O + Cl -> COCC(Cl)CC(C)=O: addition of hydrogen chloride to the C=C bond, -0.559
- COC=CCC(C)=O + NO -> COC=CCC(C)=NO + O: oxime formation, -0.477
- COC=CCC(C)=O + BrBr -> COC(Br)C(Br)CC(C)=O: addition of bromine to the C=C bond, -1.250
- COC=CCC(C)=O + Br -> COC(Br)CCC(C)=O: addition of hydrogen bromide to the C=C bond, -0.860
- COC=CCl + Cl -> COC(Cl)CCl: addition of hydrogen chloride to the C=C bond, -0.763
- COC=CCl + O -> COCC(O)Cl: addition of water to the C=C bond, -0.538
- COC=CCl + ClCl -> ClC=COCCl + Cl: chlorination of a saturated carbon, -1.289
- COC=CCl + [H][H] -> COCCCl: hydrogenation of the C=C bond, -1.220
- COC=CF + Br -> COC(Br)CF: addition of hydrogen bromide to the C=C bond, -0.861
- COC=CF + O -> COCC(O)F: addition of water to the C=C bond, -0.895
- COC=CF + ClCl -> FC=COCCl + Cl: chlorination of a saturated carbon, -1.308
- COC=CF + Cl -> COCC(F)Cl: addition of hydrogen chloride to the C=C bond, -0.702